# Geometry and vibrations, computed (isolated molecules, Å, at the energy minimum)

## NC(=O)c1cc(C2CC2)[nH]n1, C7H9N3O

20
NC(=O)c1cc(C2CC2)[nH]n1
H -1.794 -0.193 -0.331
N 1.205 0.175 0.814
H -0.161 -3.457 -1.750
C -1.561 2.342 1.177
O -2.718 2.296 0.801
H -0.821 -1.787 -2.059
C -0.600 1.257 0.861
H 1.124 -2.609 0.189
C -0.859 0.092 0.115
C 0.749 -1.868 -0.505
C 0.336 -0.591 0.102
H -1.650 4.104 2.186
H 2.174 -0.016 0.991
H -0.092 3.319 2.218
C 1.384 -1.864 -1.878
C -0.007 -2.391 -1.690
H 1.492 -0.905 -2.361
H 2.179 -2.570 -2.063
N 0.661 1.303 1.288
N -1.041 3.363 1.897

Harmonic vibrations (cm^-1): 22, 60, 102, 126, 197, 223, 226, 348, 412, 437, 523, 541, 586, 607, 674, 692, 712, 789, 800, 832, 850, 909, 940, 999, 1028, 1060, 1083, 1089, 1099, 1130, 1152, 1200, 1206, 1223, 1257, 1338, 1397, 1451, 1473, 1478, 1517, 1520, 1619, 1625, 1761, 3150, 3157, 3162, 3240, 3253, 3285, 3607, 3669, 3752
Zero-point energy: 422.2 kJ/mol
Entropy at 298.15 K (vibrations below 60 cm^-1 counted as 60): 419.8 J/(mol K)
Rotational constants (GHz): 3.072, 0.594, 0.517

## N=C(CC(F)F)OCCN, C5H10F2N2O

20
N=C(CC(F)F)OCCN
F 1.148 0.609 2.974
H 0.825 -0.308 -2.557
C 1.642 -0.275 2.068
C -1.073 0.756 -0.956
H -1.508 1.545 -0.343
H -1.870 0.069 -1.242
H -1.941 -0.991 2.134
N -1.787 -0.498 1.263
C -0.347 1.307 -2.163
H 1.012 -1.983 0.997
H 0.462 1.955 -1.825
O -0.103 0.040 -0.177
F 2.645 -0.957 2.681
H -1.044 1.933 -2.720
H 0.193 -1.744 2.551
C 0.561 -1.244 1.658
C -0.564 -0.555 0.938
H 2.064 0.290 1.241
H -0.527 -0.263 -3.453
N 0.211 0.312 -3.068

Harmonic vibrations (cm^-1): 27, 53, 72, 90, 112, 204, 215, 272, 324, 349, 420, 459, 506, 560, 619, 706, 815, 859, 873, 909, 913, 966, 1017, 1067, 1098, 1116, 1129, 1147, 1153, 1219, 1243, 1283, 1315, 1371, 1396, 1399, 1408, 1432, 1444, 1469, 1490, 1510, 1667, 1720, 3052, 3054, 3076, 3098, 3110, 3123, 3143, 3503, 3533, 3589
Zero-point energy: 428.8 kJ/mol
Entropy at 298.15 K (vibrations below 60 cm^-1 counted as 60): 437.8 J/(mol K)
Rotational constants (GHz): 2.132, 0.633, 0.561